Calculated conformers (gas phase, atoms numbered as in the SMILES, hydrogens last, from a machine-learned potential, ±0.4 kJ/mol):

C1CC[C@@H]2CNC[C@@H]2NC1:

| conformer | shape | relative energy (kJ/mol) |
| --- | --- | --- |
| 1 | differs in other angles | 0.00 |
| 2 | differs in other angles | 1.25 |
| 3 | differs in other angles | 2.14 |
| 4 | differs in other angles | 8.78 |
| 5 | differs in other angles | 18.75 |

C1CC[C@@H]2CNC[C@H]2NC1:

| conformer | shape | relative energy (kJ/mol) |
| --- | --- | --- |
| 1 | differs in other angles | 0.00 |
| 2 | differs in other angles | 2.34 |

CCO[C@@]1(C)C[C@@]2(NC(C)=O)CC[C@H]([N+](=O)[O-])O[C@H]2S[C@@H]1/C=N\O:

| conformer | shape | relative energy (kJ/mol) |
| --- | --- | --- |
| 1 | C1-C2-O3-C4 -165°; C2-O3-C4-C5 -170°; C6-C7-N8-C9 57°; C7-N8-C9-C10 -170°; C13-C14-N15-O16 -92° | 0.00 |
| 2 | C1-C2-O3-C4 -166°; C2-O3-C4-C5 -170°; C6-C7-N8-C9 58°; C7-N8-C9-C10 -172°; C13-C14-N15-O16 -92° | 0.26 |
| 3 | C1-C2-O3-C4 -165°; C2-O3-C4-C5 -171°; C6-C7-N8-C9 59°; C7-N8-C9-C10 -174°; C13-C14-N15-O16 -91° | 0.67 |
| 4 | C1-C2-O3-C4 -167°; C2-O3-C4-C5 71°; C6-C7-N8-C9 58°; C7-N8-C9-C10 -170°; C13-C14-N15-O16 -91° | 6.14 |
| 5 | C1-C2-O3-C4 -176°; C2-O3-C4-C5 -53°; C6-C7-N8-C9 63°; C7-N8-C9-C10 173°; C13-C14-N15-O16 82° | 13.85 |

CCO[C@@]1(C)C[C@]2(NC(C)=O)CC[C@@H]([N+](=O)[O-])O[C@H]2S[C@H]1/C=N/O:

| conformer | shape | relative energy (kJ/mol) |
| --- | --- | --- |
| 1 | C1-C2-O3-C4 171°; C2-O3-C4-C5 26°; C6-C7-N8-C9 -58°; C7-N8-C9-C10 171°; C13-C14-N15-O16 94°; O3 on C4 axial; C5 on C4 equatorial; N8 on C7 axial; C12 on C7 equatorial; O18 on C19 equatorial; C22 on C21 equatorial; C6 on C7 equatorial; N8 on C7 axial; N15 on C14 equatorial; S20 on C19 equatorial | 0.00 |
| 2 | C1-C2-O3-C4 173°; C2-O3-C4-C5 28°; C6-C7-N8-C9 -59°; C7-N8-C9-C10 171°; C13-C14-N15-O16 91°; O3 on C4 axial; C5 on C4 equatorial; N8 on C7 axial; C12 on C7 equatorial; O18 on C19 equatorial; C22 on C21 equatorial; C6 on C7 equatorial; N8 on C7 axial; N15 on C14 equatorial; S20 on C19 equatorial | 0.88 |
| 3 | C1-C2-O3-C4 175°; C2-O3-C4-C5 24°; C6-C7-N8-C9 -57°; C7-N8-C9-C10 175°; C13-C14-N15-O16 157° | 11.79 |
| 4 | C1-C2-O3-C4 -71°; C2-O3-C4-C5 82°; C6-C7-N8-C9 -56°; C7-N8-C9-C10 165°; C13-C14-N15-O16 90°; O3 on C4 axial; C5 on C4 equatorial; N8 on C7 axial; C12 on C7 equatorial; O18 on C19 equatorial; C22 on C21 equatorial; C6 on C7 equatorial; N8 on C7 axial; N15 on C14 equatorial; S20 on C19 equatorial | 17.38 |

C=C(/C=C/F)OC(F)(F)F:

| conformer | shape | relative energy (kJ/mol) |
| --- | --- | --- |
| 1 | C1-C2-C3-C4 180°; C1-C2-O6-C7 0°; C2-O6-C7-F8 61° | 0.00 |
| 2 | C1-C2-C3-C4 43°; C1-C2-O6-C7 5°; C2-O6-C7-F8 178° | 10.33 |
| 3 | C1-C2-C3-C4 -46°; C1-C2-O6-C7 126°; C2-O6-C7-F8 72° | 11.69 |
| 4 | C1-C2-C3-C4 42°; C1-C2-O6-C7 81°; C2-O6-C7-F8 54° | 13.01 |

O=C(O)[C@@H]1N[C@@H]1F:

| conformer | shape | relative energy (kJ/mol) |
| --- | --- | --- |
| 1 | O1-C2-O3-H8 1°; O1-C2-C4-N5 6° | 0.00 |
| 2 | O1-C2-O3-H8 178°; O1-C2-C4-N5 -176°; hydrogen bond O3-H···N5 2.05 Å | 1.53 |
| 3 | O1-C2-O3-H8 -3°; O1-C2-C4-N5 -171° | 6.15 |
| 4 | O1-C2-O3-H8 -2°; O1-C2-C4-N5 -168° | 10.41 |
| 5 | O1-C2-O3-H8 178°; O1-C2-C4-N5 3° | 21.33 |